Geometry and vibrations (computed, isolated molecules, Å, at the energy minimum)

C=C[C@@H]1CC[C@@H](C(=O)O)[C@@H](S(C)(=O)=O)C1, C10H16O4S:

Vibrational wavenumbers, cm⁻¹: 39, 48, 80, 95, 124, 133, 162, 186, 207, 234, 264, 289, 312, 342, 353, 365, 405, 457, 474, 496, 538, 552, 575, 610, 694, 698, 722, 757, 799, 822, 863, 882, 912, 941, 952, 972, 980, 989, 1022, 1030, 1058, 1072, 1093, 1113, 1146, 1162, 1179, 1190, 1223, 1259, 1265, 1303, 1318, 1332, 1337, 1347, 1354, 1361, 1365, 1384, 1391, 1404, 1450, 1456, 1457, 1473, 1494, 1500, 1509, 1691, 1801, 3016, 3035, 3038, 3051, 3062, 3068, 3087, 3098, 3112, 3117, 3132, 3153, 3168, 3198, 3239, 3770
Zero-point energy: 7.018 eV
Entropy at 298.15 K (vibrations below 60 cm^-1 counted as 60): 511.2 J/(mol K)
Rotational constants (GHz): 0.706, 0.493, 0.356

31
C10H16O4S
H 2.4313 -2.0447 0.9315
C -1.8962 2.2084 -2.1257
H 0.6981 1.4824 -0.0125
H -1.0449 -0.7752 -2.4448
C 0.7455 0.4155 0.2301
S 2.4434 0.3184 0.8219
O 2.4103 0.4681 2.2513
O -0.9691 -1.2414 3.0697
C -0.8826 -0.0691 -1.6241
H 4.0607 -1.2977 0.8747
C 0.5103 -0.3759 -1.0539
H -1.8281 3.1599 -2.6326
H -0.9288 -2.1521 3.3883
C -1.9485 -0.3274 -0.5574
H 1.2761 -0.1127 -1.7863
C 3.0562 -1.2967 0.4566
C -1.6962 0.4613 0.7258
H -2.7899 2.0260 -1.5449
H -0.1213 0.8627 2.1407
H -1.7496 1.5308 0.5236
C -0.3023 0.1742 1.3166
H 0.5854 -1.4419 -0.8461
C -0.2798 -1.2085 1.9163
H -0.0512 1.5633 -2.8332
H -2.9395 -0.0924 -0.9469
H -2.4569 0.2336 1.4715
H 3.0995 -1.4297 -0.6199
C -0.9184 1.3098 -2.2301
O 0.2387 -2.1934 1.4497
O 3.1984 1.2411 0.0206
H -1.9505 -1.3967 -0.3304

C=C[C@@H]1CC[C@H](C(=O)O)[C@@H](S(C)(=O)=O)C1, C10H16O4S:

Vibrational wavenumbers, cm⁻¹: 44, 54, 76, 88, 120, 149, 179, 188, 214, 228, 248, 293, 305, 322, 338, 384, 400, 425, 489, 510, 518, 541, 568, 596, 661, 712, 753, 760, 774, 825, 862, 888, 933, 939, 958, 973, 980, 993, 1025, 1034, 1058, 1075, 1095, 1112, 1148, 1167, 1174, 1190, 1222, 1243, 1272, 1293, 1316, 1322, 1343, 1352, 1358, 1364, 1367, 1380, 1384, 1397, 1442, 1456, 1459, 1472, 1490, 1499, 1507, 1689, 1802, 3015, 3034, 3036, 3055, 3061, 3076, 3081, 3087, 3100, 3120, 3131, 3151, 3164, 3187, 3237, 3769
Zero-point energy: 7.011 eV
Entropy at 298.15 K (vibrations below 60 cm^-1 counted as 60): 512.0 J/(mol K)
Rotational constants (GHz): 0.676, 0.508, 0.372

31
C10H16O4S
C -1.1412 0.5301 -0.4505
C 2.6909 -1.4069 -0.4558
H 0.1240 -3.1672 -0.4221
H 0.1192 0.2077 -2.1672
C 0.2463 -2.0921 -0.5897
H 0.7066 2.8497 1.5381
H 1.7900 -2.2162 -2.1456
O -1.7171 1.5312 2.1116
S -0.4299 0.8940 2.1920
H 0.8812 0.5234 0.2672
O -2.3653 2.4257 -1.1401
C 0.7983 2.1497 2.3623
H 3.6600 -1.3376 -0.9276
H -1.6054 0.1259 -2.5165
H -0.5753 -2.1401 -2.5893
C -0.8409 -0.1575 -1.7932
H -1.7791 -2.0272 -1.3145
H -0.9879 -1.7375 1.1295
O -0.2321 2.7614 -0.5536
H -2.1282 0.2233 -0.1026
C -0.0875 0.1299 0.5795
H 0.5891 2.6286 3.3163
C -0.0288 -1.3901 0.7398
H 2.6224 -1.0763 0.5718
H 0.7155 -1.6561 1.4869
H -2.2894 3.3757 -1.2958
H 1.7777 1.6790 2.3843
O -0.1878 -0.0827 3.2169
C -0.7958 -1.6696 -1.6296
C 1.6428 -1.8945 -1.1185
C -1.1724 2.0165 -0.6839

C=C[C@@H]1CC[C@@H](C(=O)OC)[C@@H](C=C)C1, C12H18O2:

Vibrational wavenumbers, cm⁻¹: 47, 53, 62, 70, 112, 123, 156, 160, 201, 244, 257, 268, 306, 324, 353, 374, 411, 464, 485, 510, 610, 673, 703, 712, 793, 801, 831, 896, 904, 931, 935, 941, 963, 990, 1003, 1020, 1021, 1051, 1063, 1073, 1104, 1120, 1132, 1182, 1186, 1208, 1218, 1235, 1251, 1279, 1284, 1306, 1320, 1326, 1330, 1337, 1346, 1363, 1382, 1397, 1412, 1465, 1469, 1478, 1485, 1496, 1496, 1504, 1509, 1688, 1692, 1793, 3008, 3010, 3027, 3029, 3054, 3062, 3063, 3077, 3081, 3098, 3126, 3138, 3143, 3145, 3157, 3176, 3233, 3234
Zero-point energy: 7.597 eV
Entropy at 298.15 K (vibrations below 60 cm^-1 counted as 60): 509.0 J/(mol K)
Rotational constants (GHz): 1.421, 0.385, 0.342

32
C12H18O2
H -2.6959 0.0968 0.5728
C -1.5745 -1.0136 -0.8841
H -2.5498 -1.6128 0.9448
O 1.5521 0.3890 2.7252
C 1.5267 -0.5098 -0.6266
C 2.7577 -0.2502 -1.0662
H -3.4755 -0.4457 -1.8345
C 2.9471 2.5231 2.1537
C 0.4449 0.5270 -0.5367
H -0.4336 -0.0219 -2.4290
H 0.8660 1.4679 -0.8945
H -3.8693 -2.5156 -3.0449
H -0.9458 -1.9092 -0.9038
H -2.3000 -3.2231 -2.3731
H 2.7140 2.6318 3.2095
O 1.7688 2.1950 1.4114
C -0.7668 0.1768 -1.4092
H 3.0375 0.7453 -1.3876
C -2.0020 -0.7510 0.5618
C -2.7630 -1.2629 -1.7584
H -1.1360 -0.2322 2.4751
H 3.3002 3.4607 1.7401
C -2.9912 -2.3918 -2.4277
H 3.5120 -1.0220 -1.1185
H 3.6947 1.7430 2.0328
C -0.8084 -0.4437 1.4573
H -0.6609 1.6311 0.9214
H -1.4285 1.0487 -1.4505
H -0.1535 -1.3139 1.5251
C -0.0198 0.7438 0.9217
H 1.2867 -1.5179 -0.3078
C 1.1664 1.0570 1.8002

C=C[C@@H]1CC[C@@H](C(=O)OC)[C@H](C=C)C1, C12H18O2:

Vibrational wavenumbers, cm⁻¹: 27, 51, 62, 73, 109, 123, 161, 165, 216, 228, 253, 254, 300, 326, 351, 365, 399, 468, 486, 528, 531, 665, 694, 750, 771, 802, 868, 895, 914, 936, 941, 953, 977, 984, 1015, 1020, 1020, 1052, 1069, 1107, 1111, 1114, 1143, 1166, 1185, 1192, 1213, 1227, 1255, 1274, 1292, 1299, 1318, 1322, 1332, 1344, 1359, 1372, 1379, 1394, 1406, 1464, 1466, 1478, 1486, 1495, 1496, 1502, 1507, 1692, 1693, 1788, 3003, 3010, 3021, 3034, 3036, 3054, 3065, 3077, 3079, 3088, 3128, 3130, 3144, 3146, 3147, 3179, 3235, 3236
Zero-point energy: 7.593 eV
Entropy at 298.15 K (vibrations below 60 cm^-1 counted as 60): 510.0 J/(mol K)
Rotational constants (GHz): 1.330, 0.381, 0.324

32
C12H18O2
H 0.5196 -2.0545 -0.3203
H 1.5122 1.9591 -0.5749
H 3.0297 1.3600 -4.5491
H 1.1236 1.1306 3.1099
H -1.6911 0.0296 -0.0924
H -0.7563 -0.3368 -2.5070
H 2.0815 -0.2998 -1.4060
H -0.1260 1.7892 -1.1860
C -0.1775 1.6035 1.5242
H -1.1144 -2.2268 -0.9421
C 0.3201 1.7599 2.7499
C 2.8067 0.8550 -3.6206
C 0.1064 -0.8310 -2.0478
C 0.2976 0.5768 0.5424
H 1.1545 0.0507 0.9741
H -2.1579 -1.1699 3.9807
H 3.6138 0.3177 -3.1395
H 0.7981 1.4356 -3.5915
C -2.7749 -1.5700 3.1804
C 1.1997 0.2114 -1.8073
C -0.3199 -1.5035 -0.7500
C -1.1363 -1.1634 1.5735
C 1.5878 0.8878 -3.0842
H -3.8176 -1.3181 3.3356
H -0.9913 2.2421 1.1918
O -0.3576 -1.8147 2.2245
C -0.7947 -0.4746 0.2769
H 0.4601 -1.5780 -2.7595
O -2.4150 -0.9676 1.9324
C 0.7229 1.2321 -0.7722
H -0.0627 2.5153 3.4209
H -2.6413 -2.6475 3.1333

C=C[C@@H]1CC[C@H](C(=O)OC)[C@H](C=C)C1, C12H18O2:

Vibrational wavenumbers, cm⁻¹: 20, 62, 67, 91, 116, 138, 157, 184, 198, 216, 249, 286, 319, 340, 370, 394, 405, 439, 503, 562, 581, 654, 698, 716, 782, 824, 848, 888, 918, 932, 936, 941, 959, 983, 1014, 1025, 1034, 1039, 1060, 1079, 1112, 1117, 1147, 1175, 1185, 1192, 1214, 1232, 1242, 1264, 1281, 1307, 1319, 1327, 1332, 1347, 1349, 1378, 1383, 1411, 1424, 1458, 1464, 1478, 1490, 1496, 1497, 1504, 1508, 1689, 1690, 1786, 2976, 3007, 3027, 3034, 3041, 3065, 3068, 3080, 3091, 3099, 3134, 3138, 3146, 3155, 3163, 3179, 3231, 3240
Zero-point energy: 7.607 eV
Entropy at 298.15 K (vibrations below 60 cm^-1 counted as 60): 503.2 J/(mol K)
Rotational constants (GHz): 0.826, 0.530, 0.390

32
C12H18O2
C -1.3753 -0.2621 0.3899
C 0.7494 -1.3922 1.2209
H 0.7328 -1.1213 -2.2301
C -0.7703 -0.1459 -1.0191
C 3.0598 -1.2302 2.2383
H -1.9982 1.8217 0.7510
H 1.5583 2.6843 -2.6640
C 0.2925 -1.2338 -1.2392
H 0.1974 0.6623 1.5407
C -3.6902 0.5867 0.8038
O -0.0814 1.4105 -2.6379
H 1.3203 -1.5817 3.3290
C -0.1641 1.2076 -1.3104
H -0.2130 -2.2026 -1.2193
O 0.2312 2.0117 -0.5030
C 0.5284 2.6506 -3.0102
H -1.5653 -0.2863 -1.7531
H -1.9028 -1.2227 0.4014
H -0.0178 3.4852 -2.5792
C 1.7442 -1.4153 2.3432
H 0.2287 -2.3595 1.2254
H 1.8997 -0.2511 -0.1887
C -0.3006 -0.3062 1.4813
H -4.0983 -0.4132 0.7247
C -2.3844 0.8124 0.6627
C 1.3670 -1.2062 -0.1588
H -0.7875 -0.4853 2.4424
H -4.3828 1.3917 1.0035
H 3.6930 -1.2480 3.1133
H 0.4871 2.6818 -4.0926
H 3.5408 -1.0534 1.2867
H 2.1015 -1.9897 -0.3521

C=C[C@@H]1CC[C@H](C(C)(C)O)[C@H](C(C)=O)O1, C12H20O3:

Vibrational wavenumbers, cm⁻¹: 43, 62, 84, 101, 138, 145, 163, 193, 220, 241, 244, 271, 288, 300, 325, 353, 372, 406, 435, 439, 456, 473, 498, 521, 545, 564, 616, 669, 692, 799, 819, 859, 884, 915, 932, 943, 946, 965, 990, 999, 1014, 1022, 1028, 1049, 1084, 1087, 1094, 1138, 1158, 1179, 1209, 1229, 1240, 1252, 1264, 1307, 1319, 1331, 1336, 1346, 1373, 1381, 1392, 1396, 1406, 1410, 1421, 1436, 1460, 1463, 1477, 1485, 1489, 1498, 1502, 1514, 1521, 1697, 1760, 2937, 2952, 3022, 3032, 3037, 3052, 3056, 3057, 3088, 3112, 3119, 3126, 3133, 3134, 3150, 3155, 3167, 3170, 3245, 3793
Zero-point energy: 8.320 eV
Entropy at 298.15 K (vibrations below 60 cm^-1 counted as 60): 519.5 J/(mol K)
Rotational constants (GHz): 0.813, 0.503, 0.390

35
C12H20O3
H 1.0221 3.5639 -0.5542
H -2.4917 -0.7551 -0.5210
H -0.2470 -1.0620 2.9006
H -1.9368 3.6613 0.2590
H 2.8677 -0.0173 0.9112
C 0.0073 3.2035 -0.4331
C 0.8583 -0.2563 -1.0622
C -0.2203 1.8152 -0.9432
H 3.5163 0.7012 -0.5507
C -1.6044 -0.2894 -0.9495
C -0.2754 -1.6272 0.8514
C -0.3412 -1.0940 -0.6004
H -0.6702 4.9882 0.4412
O 0.8796 1.0314 -0.4787
H -0.1657 1.8346 -2.0437
C -1.3024 -2.7416 1.0284
C -0.9161 3.9875 0.1184
C 3.2593 -0.2462 -0.0774
H -0.3280 -1.9842 -1.2375
H -2.3210 -2.3824 0.8876
C 2.2077 -0.9394 -0.8879
H -1.7291 -0.3324 -2.0348
O 1.0268 -2.1659 1.0977
C -1.5379 1.1821 -0.5318
H -1.6488 1.2921 0.5448
H -2.3599 1.7252 -1.0012
O 2.3991 -1.9903 -1.4656
H 0.7493 -0.1427 -2.1521
H -1.2177 -3.1510 2.0337
H -1.1214 -3.5442 0.3118
H 1.2171 -2.8317 0.4293
C -0.4557 -0.5855 1.9439
H 4.1342 -0.8847 -0.0081
H 0.2244 0.2517 1.8089
H -1.4784 -0.2145 1.9655